Isomers, computed (isolated molecules, 298.15 K, from a machine-learned potential, ±0.9 kJ/mol):

C3H2ClF3O2

isomer	relative enthalpy (kJ/mol)
O=C(Cl)COC(F)(F)F	0
FC(F)(F)O[C@H]1O[C@@H]1Cl	115

C7H11ClO3

isomer	relative enthalpy (kJ/mol)
O=C(/C=C/CCl)OCCCO	0
O=C(/C=C\CCl)OCCCO	5

C9H17NO2

isomer	relative enthalpy (kJ/mol)
CCO[C@]12CCCC[C@@H]1NOC2	0
CCO[C@]12CCCC[C@H]1NOC2	5

C12H20

isomer	relative enthalpy (kJ/mol)
C=C[C@H]1CCC=C[C@@H]1C(C)(C)C	0
C=C[C@H]1CCC=C[C@H]1C(C)(C)C	0